# Calculated bonds broken and formed (gas phase, 298.15 K, bond dissociation enthalpies in kJ/mol, ±2 kJ/mol)

NCCC(O)CC=O + O → NCO + CC(O)CC=O; broken C-C in NCCC(O)CC=O 352.2, O-H in O 496.4; formed C-O in NCO 386.6, C-H in CC(O)CC=O 430.4; ΔH 848.6 - 817.0 = 31.6 kJ/mol

CSc1cccc(C(=O)OCC(C)=O)c1 + [H][H] → CC=O + COC(=O)c1cccc(SC)c1; broken C-C in CSc1cccc(C(=O)OCC(C)=O)c1 339.7, H-H in [H][H] 435.4; formed C-H in CC=O 372.9, C-H in COC(=O)c1cccc(SC)c1 414.8; ΔH 775.1 - 787.7 = -12.6 kJ/mol